# Tautomers, calculated (gas phase, 298.15 K, machine-learned potential, ±0.7 kcal/mol)

| tautomer A | tautomer B | ΔH (A to B) (kcal/mol) | ΔG (A to B) (kcal/mol) | B at equilibrium (%) |
| --- | --- | --- | --- | --- |
| Nc1ccc(CC(O)=Cc2cccs2)cc1 | Nc1ccc(C=C(O)Cc2cccs2)cc1 | 1.5 | 1.4 | 8 |
| Nc1ccc(CC(O)=Cc2cccs2)cc1 | Nc1ccc(CC(=O)Cc2cccs2)cc1 | -6.4 | -6.7 | >99 |